# Geometry (calculated, isolated molecules, Å, at the energy minimum)

19
C4H9BO5
C 0.78 -0.14 -0.95
H -0.00 -1.57 1.23
B -1.05 1.51 -0.17
C -0.05 0.34 0.23
H 0.64 0.76 0.97
H -1.39 2.97 -1.38
H -2.27 1.17 1.27
O 2.58 -1.50 -1.64
H -1.43 -1.31 0.21
O 2.43 -1.07 0.55
C -0.74 -0.84 0.91
O -0.74 2.27 -1.26
O -2.18 1.78 0.53
H 1.14 0.71 -1.54
H -1.82 -1.09 2.53
H 0.19 -0.74 -1.65
C 1.99 -0.94 -0.56
H 3.36 -1.97 -1.31
O -1.45 -0.35 2.04

Structure: O=C(O)C[C@H](CO)B(O)O

28
C9H16O3
C 1.20 -0.11 0.82
C 1.65 0.70 2.06
H 0.25 1.46 -2.14
H 0.53 -1.72 2.14
C -0.18 0.15 0.24
H -0.91 0.07 1.06
O 0.64 1.84 -1.35
H 3.38 -0.62 2.26
C -1.95 -0.84 -1.34
H 0.18 -0.86 -1.63
O -1.26 0.65 -3.12
H -2.27 -1.81 -1.73
C 1.44 -1.40 1.63
H -0.01 2.27 0.51
H -2.67 -0.58 -0.56
H -3.47 0.90 -3.53
H 2.29 -0.79 3.64
C 2.34 -0.58 2.58
C -0.53 -0.91 -0.80
H -0.39 -1.89 -0.34
H 1.88 -2.26 1.12
C -0.27 1.58 -0.29
H 1.95 -0.01 0.03
O -3.44 0.30 -2.77
H -1.30 1.81 -0.60
C -2.14 0.12 -2.48
H 2.25 1.59 1.90
H 0.79 0.95 2.68

Structure: O=C(O)CC[C@H](CO)C1CCC1

22
C6H12O4
O 1.80 1.50 -1.61
H -0.79 -2.00 -1.66
O -0.71 -0.49 2.13
H 2.71 3.26 -0.52
C -0.67 0.48 -0.61
H -1.68 0.40 -0.22
O 1.87 3.13 -0.07
C 0.13 -0.75 -0.17
O -1.79 -2.15 0.15
C -0.09 1.80 -0.13
C -0.57 -2.03 -0.59
H 1.16 0.01 1.57
H -1.39 -1.10 1.84
H 0.87 -1.73 1.60
H -0.73 2.63 -0.43
H -0.73 0.48 -1.70
H -2.23 -2.96 -0.09
H -0.03 1.84 0.96
H 0.07 -2.89 -0.39
H 1.09 -0.75 -0.69
C 1.27 2.09 -0.70
C 0.43 -0.76 1.33

Structure: O=C(O)CCC(CO)CO

28
C11H13ClO3
H -1.89 -1.55 2.52
C 0.24 1.87 1.56
C -1.02 -0.28 1.01
C 1.41 -1.18 -1.79
H -0.95 0.44 -3.61
C -0.46 0.02 -2.75
C -1.02 0.13 -1.48
H 0.51 2.48 2.43
H 0.78 -0.10 2.22
H 2.15 2.72 -0.85
H -0.59 2.37 1.06
H -0.47 -2.24 1.73
O 1.32 2.76 -0.36
H 2.35 -1.68 -1.92
H -1.95 0.28 0.90
H 1.36 -1.47 0.32
H -0.68 0.53 2.96
C 0.75 -0.63 -2.89
C -0.39 -0.40 -0.36
C -1.38 -1.66 1.56
H -1.97 0.64 -1.36
H -1.87 -2.46 -0.14
C 0.83 -1.06 -0.53
C -0.14 0.46 2.02
C 1.45 1.89 0.67
Cl 1.47 -0.77 -4.46
O 2.45 1.25 0.84
O -2.29 -2.35 0.72

Structure: O=C(O)CC[C@H](CO)c1ccc(Cl)cc1

18
C5H9FO3
O 1.86 -0.57 0.62
H -2.02 -0.81 0.84
C -1.24 -0.01 -0.95
H 2.77 1.05 1.91
C 0.01 0.14 -1.80
C -1.03 -0.61 0.43
O 0.74 -1.05 -1.95
F -2.14 -0.83 -1.62
H -0.57 1.34 1.29
O 1.82 1.18 2.01
H 1.25 -1.18 -1.14
H -1.71 0.97 -0.86
H -0.52 -1.57 0.33
H -0.49 0.02 2.42
H -0.31 0.45 -2.79
C 1.22 0.23 1.27
C -0.27 0.30 1.39
H 0.62 0.95 -1.38

Structure: O=C(O)CC[C@H](F)CO